**Reaction enthalpies from bond strengths, computed (gas phase, 298.15 K, bond dissociation enthalpies in kJ/mol, machine-learned potential, ±2 kJ/mol)**

C=CC(OC(=O)CBr)C(C)C + chlorine, ClCl -> vinyl chloride, C=CCl + CC(C)C(Cl)OC(=O)CBr; broken C-C in C=CC(OC(=O)CBr)C(C)C 418.0, Cl-Cl in chlorine, ClCl 242.0; formed C-Cl in vinyl chloride, C=CCl 396.0, C-Cl in CC(C)C(Cl)OC(=O)CBr 351.1; ΔH 660.0 - 747.1 = -87.1 kJ/mol